## Weakest bonds of unstable molecules, calculated (gas phase, 298.15 K, from a machine-learned potential, ±0.5 kcal/mol)

| molecule | weakest bond | bond dissociation enthalpy (kcal/mol) |
| --- | --- | --- |
| NCCC=CC(=O)OO | O-O | 46.1 |
| CC(=O)CCN(C)[N+](=O)[O-] | N-N | 48.4 |
| COC(=O)C1CCN([N+](=O)[O-])C(=O)C1 | N-N | 44.6 |
| CC(=O)CN[N+](=O)[O-] | N-N | 50.1 |
| O=CC1CN([N+](=O)[O-])CCO1 | N-N | 46.8 |
| CC(CF)N[N+](=O)[O-] | N-N | 50.7 |